**Calculated conformers of O=S(=O)(N[C@@H]1CCC[C@@H]2CCNC[C@@H]21)[C@@H]1CC[C@@H]2CCNC[C@H]2C1 (isolated molecules, atoms numbered as in the SMILES, hydrogens last, machine-learned potential, ±0.4 kJ/mol)**

conformer,shape,ΔE (kJ/mol)
1,O1-S2-N4-C5 -1°; S2-N4-C5-C6 -159°; O1-S2-C15-C16 177°,0.00
2,O1-S2-N4-C5 -58°; S2-N4-C5-C6 -164°; O1-S2-C15-C16 -68°,1.54
3,O1-S2-N4-C5 -137°; S2-N4-C5-C6 -157°; O1-S2-C15-C16 -174°,3.38
4,O1-S2-N4-C5 176°; S2-N4-C5-C6 -155°; O1-S2-C15-C16 64°,4.01
5,O1-S2-N4-C5 20°; S2-N4-C5-C6 -104°; O1-S2-C15-C16 -179°,4.85